# Geometry, calculated (isolated molecules, Å, at the energy minimum)

27
C9H14O4
C -3.18 1.14 2.39
C 0.77 0.62 -2.11
C -1.73 0.91 2.04
C -1.10 -0.36 2.58
C 2.83 -0.84 -1.91
O -0.80 -1.14 -0.08
C 0.27 -0.60 2.00
H 3.43 0.00 -1.56
O 1.36 -0.53 -0.09
H 0.94 0.23 2.20
H 1.41 1.49 -1.91
H -0.18 0.84 -1.62
H -1.05 -0.27 3.67
H -1.77 -1.19 2.37
O 0.73 -0.42 -4.27
H 2.92 -0.92 -2.99
H 0.07 1.46 -4.03
H -3.36 0.93 3.44
H 3.22 -1.75 -1.46
O -1.11 1.68 1.35
C 0.51 0.55 -3.58
H 0.78 -1.50 -1.82
H -3.79 0.44 1.81
H 0.72 -1.50 2.42
C 1.38 -0.64 -1.53
H -3.46 2.15 2.15
C 0.19 -0.79 0.51
SMILES: CC(=O)CCC(=O)O[C@H](C)CC=O

46
C14H25N4OPS
H -4.59 -1.96 3.75
C 0.24 -1.51 -1.11
C 0.70 -0.46 -3.82
C 0.99 -0.20 -1.33
N 0.82 0.55 3.29
P -2.72 -0.69 4.58
H 2.98 0.66 2.11
H 2.81 -0.83 -0.38
H 0.34 0.01 -4.73
S -1.21 -0.07 1.85
H -3.78 1.21 3.41
C 1.10 2.23 -1.11
C 1.11 1.84 -2.61
H 0.53 2.52 -3.22
H 2.08 2.58 -0.79
H 3.18 1.33 0.49
C 0.68 0.95 -0.34
H 2.13 1.81 -3.00
C 2.55 1.31 1.36
C 0.48 0.46 -2.63
H -1.33 -0.15 -2.82
C 0.34 -2.39 -2.36
C 0.42 0.49 2.04
N 1.23 0.82 1.00
C -3.62 -1.69 3.33
H -0.81 -1.30 -0.90
C -3.68 0.88 4.44
H -3.18 1.65 5.02
H -3.07 -2.60 3.13
O -0.93 0.68 -2.53
C 2.50 -0.47 -1.35
H -0.40 0.98 -0.24
H 1.37 -2.76 -2.47
H 2.77 -1.23 -2.09
H -0.31 -3.26 -2.24
H -3.78 -1.15 2.40
H 3.08 0.42 -1.58
C -1.26 -0.21 3.60
N -0.15 0.14 4.16
H -4.67 0.72 4.87
H 1.77 -0.69 -3.94
H 2.49 2.32 1.79
H 0.64 -2.05 -0.25
N -0.11 -1.65 -3.54
H 0.39 3.03 -0.91
H -0.14 -2.26 -4.34
SMILES: CN(c1nnc(P(C)C)s1)[C@H]1CC[C@@]2(O)CNCC[C@]12C

27
C6H16N2O2S
C -0.60 1.22 -1.25
H 2.52 2.32 -1.71
C -0.75 -2.50 2.96
H -0.17 -3.42 1.09
H 1.52 1.34 -2.80
S -0.64 -0.49 -1.80
C -0.07 -2.46 1.60
H 1.06 3.03 -2.44
H 0.17 2.25 1.04
H -0.65 -1.55 3.48
H -1.73 -1.59 0.52
N 0.01 -1.35 -0.58
H -1.27 1.26 -0.39
C -0.67 -1.38 0.71
O 0.24 -0.63 -2.91
H 0.21 3.56 -0.16
O -2.02 -0.84 -1.90
H -1.05 1.80 -2.07
N 0.73 1.62 -0.88
H 1.72 2.87 0.46
H 1.00 -1.16 -0.52
H -0.61 -0.41 1.22
H -0.32 -3.28 3.59
H -1.82 -2.71 2.86
H 0.99 -2.26 1.72
C 0.70 2.63 0.17
C 1.50 2.11 -2.03
SMILES: CCCNS(=O)(=O)CN(C)C